## Bonds broken and formed, computed (gas phase, 298.15 K, bond dissociation enthalpies in kJ/mol, ±1.9 kJ/mol)

O=CCC(O)[SiH3] + OO (hydrogen peroxide) -> OCC(O)[SiH3] + O=CO (formic acid): ΔH -290 kJ/mol
  broken: C-C in O=CCC(O)[SiH3] 348, O-O in OO (hydrogen peroxide) 210
  formed: C-O in OCC(O)[SiH3] 391, C-O in O=CO (formic acid) 457